**Reaction energies (computed, gas phase, 298.15 K, ±0.02 eV)**

reaction	reaction enthalpy (eV)
CC(=O)C(C)CCBr + chlorine (ClCl) → CC(=O)C(C)(Cl)CCBr + hydrogen chloride (Cl)	-1.220
CC(=O)C(C)CCBr + ammonia (N) → CC(=O)C(C)CCN + hydrogen bromide (Br)	0.222
CC(=O)C(C)CCBr + hydrogen cyanide (C#N) → CC(CCBr)C(C)(O)C#N	-0.406
CC(=O)C(C)CCBr + hydroxylamine (NO) → CC(=NO)C(C)CCBr + water (O)	-0.397
CC(=O)C(C)CCBr + hydrogen chloride (Cl) → CC(=O)C(C)CCCl + hydrogen bromide (Br)	0.097
CC(=O)C(C)CCBr → C=CC(C)C(C)=O + hydrogen bromide (Br)	0.786
CC(=O)C(C)CCBr + hydrogen ([H][H]) → CC(O)C(C)CCBr	-0.533
CC(=O)C(C)CCBr + methane (C) → CC(=O)C(C)C + bromoethane (CCBr)	0.173
CSC(=O)C(=O)O + methanol (CO) → COC(=O)C(=O)SC + water (O)	-0.150
CSC(=O)C(=O)O + chlorine (ClCl) → O=C(O)C(=O)SCCl + hydrogen chloride (Cl)	-1.032
CSC(=O)C(=O)O + methane (C) → CSC(C)=O + formic acid (O=CO)	0.056
CSC(=O)C(=O)O + methane (C) → acetic acid (CC(=O)O) + CSC=O	0.052
CSC(=O)C(=O)O → CSC=O + carbon dioxide (O=C=O)	-0.342
CSC(=O)C(=O)O + hydrogen peroxide (OO) → CS(=O)C(=O)C(=O)O + water (O)	-1.591
CSC(=O)C(=O)O + methylamine (CN) → CNC(=O)C(=O)SC + water (O)	-0.511
O=C(O)c1ccc(S)s1 + methane (C) → Cc1ccc(S)s1 + formic acid (O=CO)	0.385
O=C(O)c1ccc(S)s1 + chlorine (ClCl) → O=C(O)c1cc(Cl)c(S)s1 + hydrogen chloride (Cl)	-1.188
O=C(O)c1ccc(S)s1 + methanol (CO) → COC(=O)c1ccc(S)s1 + water (O)	-0.229
O=C(O)c1ccc(S)s1 + methylamine (CN) → CNC(=O)c1ccc(S)s1 + water (O)	-0.277
O=C(O)c1ccc(S)s1 → 2-mercaptothiophene (Sc1cccs1) + carbon dioxide (O=C=O)	-0.209
O=C(O)c1ccc(S)s1 + nitric acid (O[N+](=O)[O-]) → O=C(O)c1sc(S)cc1[N+](=O)[O-] + water (O)	-0.939
O=C(O)c1ccc(S)s1 + nitric acid (O[N+](=O)[O-]) → O=C(O)c1cc([N+](=O)[O-])c(S)s1 + water (O)	-1.204
C=CC1C=CCOO1 + bromine (BrBr) → BrCC(Br)C1C=CCOO1	-1.255
C=CC1C=CCOO1 + hydrogen bromide (Br) → C=CC1CC(Br)COO1	-0.754
C=CC1C=CCOO1 + bromine (BrBr) → C=CC1OOCC(Br)C1Br	-1.263
C=CC1C=CCOO1 + hydrogen bromide (Br) → C=CC1OOCCC1Br	-0.789
C=CC1C=CCOO1 + water (O) → CC(O)C1C=CCOO1	-0.605
C=CC1C=CCOO1 + hydrogen chloride (Cl) → ClCCC1C=CCOO1	-0.745
C=CC1C=CCOO1 + hydrogen ([H][H]) → C=CC1CCCOO1	-1.309
C=CC1C=CCOO1 + chlorine (ClCl) → C=CC1(Cl)C=CCOO1 + hydrogen chloride (Cl)	-1.352
C=CC1(C)CCCC1 + hydrogen bromide (Br) → CC1(CCBr)CCCC1	-0.715
C=CC1(C)CCCC1 + hydrogen bromide (Br) → CC(Br)C1(C)CCCC1	-0.842
C=CC1(C)CCCC1 + 1,3-butadiene (C=CC=C) → CC1(C2CC=CCC2)CCCC1	-1.651
C=CC1(C)CCCC1 + methane (C) → ethylene (C=C) + CC1(C)CCCC1	0.206
C=CC1(C)CCCC1 + chlorine (ClCl) → C=CC1(C)CCC(Cl)C1 + hydrogen chloride (Cl)	-1.365
C=CC1(C)CCCC1 + water (O) → CC1(CCO)CCCC1	-0.311
C=CC1(C)CCCC1 + chlorine (ClCl) → C=CC1(C)CCCC1Cl + hydrogen chloride (Cl)	-1.354
C=CC1(C)CCCC1 + bromine (BrBr) → CC1(C(Br)CBr)CCCC1	-1.218
CCCC#CCCO → C=CC#CCCC + water (O)	0.345
CCCC#CCCO → CCCC#CCC=O + hydrogen ([H][H])	0.834
CCCC#CCCO + chlorine (ClCl) → CCCC#CC(Cl)CO + hydrogen chloride (Cl)	-1.217
CCCC#CCCO + hydrogen ([H][H]) → CCCC=CCCO	-1.664
CCCC#CCCO + chlorine (ClCl) → CCCC#CCC(O)Cl + hydrogen chloride (Cl)	-1.483
CCCC#CCCO + methane (C) → (2-hydroxyethyl)acetylene (C#CCCO) + butane (CCCC)	0.295
CCCC#CCCO + methane (C) → ethane (CC) + CCC#CCCO	0.131